A distorted molecule: calculated positions (Å) and forces (eV/Å, ±0.009); atoms in the order of the SMILES, hydrogens last

C=CCCC(OC)(OC)OC(F)(F)F

Energy above the relaxed shape: 4.819 eV

{"atoms": ["C", "C", "C", "C", "C", "O", "C", "O", "C", "O", "C", "F", "F", "F", "H", "H", "H", "H", "H", "H", "H", "H", "H", "H", "H", "H", "H"],
 "positions": [[3.452, 0.598, -0.967], [2.913, -0.58, -0.592], [1.537, -0.843, -0.237], [0.631, 0.27, -0.12], [-0.816, -0.095, -0.059], [-0.94, -0.915, 1.245], [-0.475, -0.463, 2.47], [-1.21, -0.93, -0.946], [-2.572, -1.404, -1.042], [-1.621, 1.021, 0.34], [-1.645, 2.026, -0.431], [-1.651, 1.889, -1.892], [-2.728, 2.86, -0.095], [-0.756, 2.926, -0.036], [2.793, 1.502, -0.817], [4.44, 0.805, -1.026], [3.688, -1.504, -0.676], [1.561, -1.524, 0.613], [1.299, -1.627, -1.253], [1.042, 0.947, 0.576], [0.782, 0.901, -1.093], [-0.973, 0.511, 2.61], [-0.847, -1.087, 3.116], [0.574, -0.314, 2.406], [-2.523, -2.232, -0.04], [-3.308, -0.646, -0.545], [-2.893, -1.799, -1.938]],
 "forces": [[-4.361, 0.587, 1.891], [4.403, -0.575, -1.059], [0.275, -5.224, -3.139], [-0.023, 2.317, -4.399], [1.214, -1.519, 6.715], [-0.753, -0.759, -2.794], [0.194, 5.038, -4.077], [-1.01, -0.102, -4.047], [-0.169, -0.028, 8.615], [-0.902, -2.778, -0.931], [-2.265, 6.205, -1.661], [0.291, -0.175, 4.151], [-0.894, -2.353, -1.322], [3.037, -0.166, -1.34], [0.849, -0.864, -0.534], [2.871, 0.156, -0.727], [-2.195, 1.958, 0.486], [-0.443, -0.004, 0.064], [-0.187, 2.017, 2.963], [-0.509, 0.762, 1.515], [-0.446, -0.993, 1.291], [0.47, 0.022, 0.62], [-1.295, -3.498, 3.848], [1.081, -0.141, 0.738], [-0.689, 1.697, -3.403], [1.311, -1.006, -1.533], [0.144, -0.572, -1.928]]}

Bond to hydrogen, length, relaxed length, force on H away from its neighbour:
C1–H15 1.129 1.082 -1.259
C1–H16 1.011 1.080 2.880
C2–H17 1.209 1.085 -2.937
C3–H18 1.089 1.093 0.043
C3–H19 1.305 1.092 -3.484
C4–H20 1.054 1.089 1.291
C4–H21 1.169 1.089 -1.667
C7–H22 1.103 1.088 -0.114
C7–H23 0.972 1.086 5.298
C7–H24 1.061 1.090 1.004
C9–H25 1.301 1.087 -3.728
C9–H26 1.168 1.088 -2.132
C9–H27 1.030 1.084 1.851